# Calculated reaction thermochemistry (gas phase, 298.15 K, ±2 to 6 kJ/mol)

{"reaction": "CC(Nc1ccncc1)C(=O)O + CO → COC(=O)C(C)Nc1ccncc1 + O", "delta_h_kj_per_mol": -22}
{"reaction": "CC(Nc1ccncc1)C(=O)O + O[N+](=O)[O-] → CC(Nc1ccnc([N+](=O)[O-])c1)C(=O)O + O", "delta_h_kj_per_mol": -127}
{"reaction": "CC(Nc1ccncc1)C(=O)O + ClCl → CC(Nc1ccnc(Cl)c1)C(=O)O + Cl", "delta_h_kj_per_mol": -132}
{"reaction": "CC(Nc1ccncc1)C(=O)O + ClCl → CC(Cl)(Nc1ccncc1)C(=O)O + Cl", "delta_h_kj_per_mol": -118}
{"reaction": "CC(Nc1ccncc1)C(=O)O + C → CC(C)Nc1ccncc1 + O=CO", "delta_h_kj_per_mol": 33}
{"reaction": "CC(Nc1ccncc1)C(=O)O + ClCl → O=C(O)C(CCl)Nc1ccncc1 + Cl", "delta_h_kj_per_mol": -110}
{"reaction": "CC(Nc1ccncc1)C(=O)O + O[N+](=O)[O-] → CC(Nc1ccncc1[N+](=O)[O-])C(=O)O + O", "delta_h_kj_per_mol": -125}
{"reaction": "CC(Nc1ccncc1)C(=O)O + CN → CNC(=O)C(C)Nc1ccncc1 + O", "delta_h_kj_per_mol": -38}
{"reaction": "NC(=O)CC(N)CCl + ClCl → NC(=O)CC(N)C(Cl)Cl + Cl", "delta_h_kj_per_mol": -114}
{"reaction": "NC(=O)CC(N)CCl + O → NC(=O)CC(N)CO + Cl", "delta_h_kj_per_mol": 22}
{"reaction": "NC(=O)CC(N)CCl + O → N + NC(CCl)CC(=O)O", "delta_h_kj_per_mol": 7}
{"reaction": "NC(=O)CC(N)CCl + C → CCCl + NCCC(N)=O", "delta_h_kj_per_mol": 24}
{"reaction": "NC(=O)CC(N)CCl + C → CCC(N)=O + NCCCl", "delta_h_kj_per_mol": 32}
{"reaction": "NC(=O)CC(N)CCl + ClCl → NC(=O)CC(N)(Cl)CCl + Cl", "delta_h_kj_per_mol": -141}
{"reaction": "NC(=O)CC(N)CCl → C=C(N)CC(N)=O + Cl", "delta_h_kj_per_mol": 40}
{"reaction": "COCCC(Cl)[Si](C)(C)C + C → CCC(Cl)[Si](C)(C)C + COC", "delta_h_kj_per_mol": 27}
{"reaction": "COCCC(Cl)[Si](C)(C)C + O → COCCC(O)[Si](C)(C)C + Cl", "delta_h_kj_per_mol": 33}
{"reaction": "COCCC(Cl)[Si](C)(C)C + ClCl → COCC(Cl)C(Cl)[Si](C)(C)C + Cl", "delta_h_kj_per_mol": -122}
{"reaction": "COCCC(Cl)[Si](C)(C)C → COCC=C[Si](C)(C)C + Cl", "delta_h_kj_per_mol": 70}
{"reaction": "COCCC(Cl)[Si](C)(C)C + ClCl → COC(Cl)CC(Cl)[Si](C)(C)C + Cl", "delta_h_kj_per_mol": -146}
{"reaction": "COCCC(Cl)[Si](C)(C)C + C → CCCOC + C[Si](C)(C)CCl", "delta_h_kj_per_mol": 22}
{"reaction": "CC(=O)Nc1ccc(Br)nc1 + ClCl → CC(=O)Nc1cnc(Br)c(Cl)c1 + Cl", "delta_h_kj_per_mol": -110}
{"reaction": "CC(=O)Nc1ccc(Br)nc1 + O → CC(=O)O + Nc1ccc(Br)nc1", "delta_h_kj_per_mol": 6}
{"reaction": "CC(=O)Nc1ccc(Br)nc1 + ClCl → CC(=O)Nc1cnc(Br)cc1Cl + Cl", "delta_h_kj_per_mol": -119}
{"reaction": "CC(=O)Nc1ccc(Br)nc1 + O[N+](=O)[O-] → CC(=O)Nc1cnc(Br)c([N+](=O)[O-])c1 + O", "delta_h_kj_per_mol": -88}
{"reaction": "CC(=O)Nc1ccc(Br)nc1 + ClCl → O=C(CCl)Nc1ccc(Br)nc1 + Cl", "delta_h_kj_per_mol": -111}
{"reaction": "CC(=O)Nc1ccc(Br)nc1 + C → CC + O=CNc1ccc(Br)nc1", "delta_h_kj_per_mol": 38}
{"reaction": "CC(=O)Nc1ccc(Br)nc1 + O[N+](=O)[O-] → CC(=O)Nc1ccc(Br)nc1[N+](=O)[O-] + O", "delta_h_kj_per_mol": -118}
{"reaction": "CC(=O)Nc1ccc(Br)nc1 + Cl → CC(=O)Nc1ccc(Cl)nc1 + Br", "delta_h_kj_per_mol": 3}
{"reaction": "O=C(NC12CCCC(B(O)O)CCC1c1cc[nH]c12)c1cc[nH]c1 + C → Cc1cc[nH]c1 + O=CNC12CCCC(B(O)O)CCC1c1cc[nH]c12", "delta_h_kj_per_mol": 64}
{"reaction": "O=C(NC12CCCC(B(O)O)CCC1c1cc[nH]c12)c1cc[nH]c1 + O[N+](=O)[O-] → O=C(NC12CCCC(B(O)O)CCC1c1cc[nH]c12)c1c[nH]cc1[N+](=O)[O-] + O", "delta_h_kj_per_mol": -81}
{"reaction": "O=C(NC12CCCC(B(O)O)CCC1c1cc[nH]c12)c1cc[nH]c1 + ClCl → O=C(NC12CCCC(B(O)O)CCC1c1cc(Cl)[nH]c12)c1cc[nH]c1 + Cl", "delta_h_kj_per_mol": -115}
{"reaction": "O=C(NC12CCCC(B(O)O)CCC1c1cc[nH]c12)c1cc[nH]c1 + ClCl → O=C(NC12CCCC(B(O)O)CCC1c1cc[nH]c12)c1cc[nH]c1Cl + Cl", "delta_h_kj_per_mol": -93}
{"reaction": "O=C(NC12CCCC(B(O)O)CCC1c1cc[nH]c12)c1cc[nH]c1 + ClCl → O=C(NC12CC(Cl)CC(B(O)O)CCC1c1cc[nH]c12)c1cc[nH]c1 + Cl", "delta_h_kj_per_mol": -105}
{"reaction": "O=C(NC12CCCC(B(O)O)CCC1c1cc[nH]c12)c1cc[nH]c1 + ClCl → O=C(NC12CCCC(Cl)(B(O)O)CCC1c1cc[nH]c12)c1cc[nH]c1 + Cl", "delta_h_kj_per_mol": -125}
{"reaction": "O=C(NC12CCCC(B(O)O)CCC1c1cc[nH]c12)c1cc[nH]c1 + O → NC12CCCC(B(O)O)CCC1c1cc[nH]c12 + O=C(O)c1cc[nH]c1", "delta_h_kj_per_mol": 50}
{"reaction": "O=C(NC12CCCC(B(O)O)CCC1c1cc[nH]c12)c1cc[nH]c1 + O[N+](=O)[O-] → O=C(NC12CCCC(B(O)O)CCC1c1cc[nH]c12)c1c[nH]c([N+](=O)[O-])c1 + O", "delta_h_kj_per_mol": -98}
{"reaction": "COC(=O)C1CCCC(Cc2ccccc2)O1 + ClCl → COC(=O)C1OC(Cc2ccccc2)CCC1Cl + Cl", "delta_h_kj_per_mol": -124}
{"reaction": "COC(=O)C1CCCC(Cc2ccccc2)O1 + O[N+](=O)[O-] → COC(=O)C1CCCC(Cc2ccccc2[N+](=O)[O-])O1 + O", "delta_h_kj_per_mol": -125}
{"reaction": "COC(=O)C1CCCC(Cc2ccccc2)O1 + C → CC1CCCC(Cc2ccccc2)O1 + COC=O", "delta_h_kj_per_mol": 19}
{"reaction": "COC(=O)C1CCCC(Cc2ccccc2)O1 + O[N+](=O)[O-] → COC(=O)C1CCCC(Cc2ccc([N+](=O)[O-])cc2)O1 + O", "delta_h_kj_per_mol": -132}
{"reaction": "COC(=O)C1CCCC(Cc2ccccc2)O1 + O → CO + O=C(O)C1CCCC(Cc2ccccc2)O1", "delta_h_kj_per_mol": 12}
{"reaction": "COC(=O)C1CCCC(Cc2ccccc2)O1 + ClCl → COC(=O)C1CC(Cl)CC(Cc2ccccc2)O1 + Cl", "delta_h_kj_per_mol": -130}
{"reaction": "COC(=O)C1CCCC(Cc2ccccc2)O1 + ClCl → COC(=O)C1CCCC(Cc2ccccc2Cl)O1 + Cl", "delta_h_kj_per_mol": -124}
{"reaction": "COC(=O)C1CCCC(Cc2ccccc2)O1 + ClCl → COC(=O)C1CCCC(Cc2ccc(Cl)cc2)O1 + Cl", "delta_h_kj_per_mol": -109}